Calculated positions (Å) and forces (eV/Å, ±0.009), a distorted molecule. Atoms in the order of the SMILES, hydrogens last

# C[Si](C)(C)c1ccc(C(F)F)s1

Energy above the relaxed shape: 9.638 eV

| atom | x (Å) | y (Å) | z (Å) | Fx (eV/Å) | Fy (eV/Å) | Fz (eV/Å) |
| --- | --- | --- | --- | --- | --- | --- |
| C1 | -0.474 | 2.999 | 0.029 | 0.107 | -4.099 | -1.496 |
| Si2 | 0.592 | 1.332 | -0.734 | -2.061 | 3.458 | 2.542 |
| C3 | 0.244 | 1.078 | -2.467 | 30.271 | 5.922 | 8.057 |
| C4 | 2.331 | 1.496 | -0.178 | 3.107 | -2.798 | 1.987 |
| C5 | -0.205 | -0.039 | 0.102 | -2.132 | -5.045 | 2.242 |
| C6 | -1.358 | -0.183 | 1.063 | 7.261 | 1.087 | -6.731 |
| C7 | -1.618 | -1.264 | 1.653 | 4.111 | -9.362 | -2.458 |
| C8 | -0.797 | -2.393 | 1.023 | -0.440 | 1.179 | -0.583 |
| C9 | -0.994 | -3.894 | 1.108 | 4.358 | 2.373 | 0.559 |
| F10 | 0.525 | -4.310 | 1.646 | -3.696 | 0.210 | -1.203 |
| F11 | -1.183 | -4.508 | -0.042 | 0.273 | -0.192 | 0.165 |
| S12 | 0.394 | -1.835 | -0.185 | -2.581 | 2.381 | 2.196 |
| H13 | -0.243 | 2.901 | 1.088 | -0.403 | 0.576 | -0.071 |
| H14 | -1.538 | 2.748 | -0.297 | 1.313 | 0.765 | 0.788 |
| H15 | -0.028 | 3.793 | -0.511 | 0.092 | 1.129 | -0.072 |
| H16 | 0.772 | 2.189 | -3.004 | -1.449 | -3.244 | 1.327 |
| H17 | 0.946 | 0.319 | -2.718 | 0.186 | -0.841 | -0.937 |
| H18 | -0.473 | 1.040 | -2.732 | -28.209 | -1.971 | -10.273 |
| H19 | 2.624 | 1.589 | 1.007 | -1.482 | -0.544 | -2.699 |
| H20 | 2.879 | 0.414 | -0.506 | -1.127 | 2.886 | 0.769 |
| H21 | 2.931 | 2.317 | -0.546 | 0.007 | 0.076 | -0.758 |
| H22 | -1.606 | 0.669 | 1.325 | -3.242 | 7.849 | 2.450 |
| H23 | -2.349 | -1.654 | 2.179 | -3.614 | -0.809 | 3.055 |
| H24 | -1.689 | -4.160 | 1.842 | -0.648 | -0.986 | 1.142 |

Bond to hydrogen, length, relaxed length, force on H away from its neighbour:
C1–H13 1.088 1.090 -0.206
C1–H14 1.141 1.090 -1.618
C1–H15 1.059 1.091 0.922
C3–H16 1.342 1.092 -3.786
C3–H17 1.064 1.091 0.944
C3–H18 0.765 1.090 30.082
C4–H19 1.224 1.091 -3.009
C4–H20 1.256 1.092 -3.178
C4–H21 1.081 1.091 0.320
C6–H22 0.925 1.080 8.791
C7–H23 0.981 1.080 4.651
C9–H24 1.045 1.089 1.484